A relaxed molecule, calculated positions (Å). Atoms in the order of the SMILES, hydrogens last

atom	x (Å)	y (Å)	z (Å)
O1	2.07	0.50	0.67
N2	1.13	1.19	0.96
C3	-0.18	0.68	0.44
C4	-0.06	-0.47	-0.53
C5	0.33	-1.74	0.18
O6	0.17	-1.95	1.36
O7	0.83	-2.65	-0.66
C8	-0.89	1.88	-0.13
F9	-2.18	1.55	-0.40
F10	-0.32	2.24	-1.31
H11	-0.71	0.38	1.34
H12	-1.02	-0.64	-1.01
H13	0.67	-0.26	-1.31
H14	1.03	-3.44	-0.14
H15	-0.88	2.74	0.54

Bonds of each atom but hydrogen, with their lengths:
O1: N2 1.20
N2: O1 1.20, C3 1.50
C3: N2 1.50, C4 1.51, C8 1.51, H11 1.09
C4: C3 1.51, C5 1.51, H12 1.09, H13 1.09
C5: C4 1.51, O6 1.21, O7 1.34
O6: C5 1.21
O7: C5 1.34, H14 0.97
C8: C3 1.51, F9 1.36, F10 1.36, H15 1.09
F9: C8 1.36
F10: C8 1.36

Double bonds: O1=N2, C5=O6

C3 [C@H]: H11, C4, C8 anticlockwise seen from N2

SMILES: O=N[C@H](CC(=O)O)C(F)F